# Torsional profiles, calculated (isolated molecules, the rest relaxed at each angle, atoms numbered as in the SMILES, hydrogens last, machine-learned potential, ±0.4 kJ/mol)

## COC1C=COC=C1

C1-O2-C3-C4 angle (degrees): torsional energy (kJ/mol)
- -165: 5
- -150: 6
- -135: 8
- -120: 10
- -105: 8
- -90: 6
- -75: 2
- -60: 0
- -45: 2
- -30: 9
- -15: 16
- 0: 20
- 15: 16
- 30: 9
- 45: 2
- 60: 0
- 75: 2
- 90: 6
- 105: 8
- 120: 10
- 135: 8
- 150: 6
- 165: 5
- 180: 6

## COCSC

C1-O2-C3-S4 angle (degrees): torsional energy (kJ/mol)
- -165: 10
- -150: 12
- -135: 15
- -120: 14
- -105: 9
- -90: 3
- -75: 0
- -60: 1
- -45: 6
- -30: 14
- -15: 22
- 0: 27
- 15: 22
- 30: 14
- 45: 6
- 60: 1
- 75: 0
- 90: 3
- 105: 9
- 120: 14
- 135: 15
- 150: 12
- 165: 10
- 180: 9

## CC(=O)[C@@H]1CNC1=O

C1-C2-C4-C5 angle (degrees): torsional energy (kJ/mol)
- -165: 3
- -150: 7
- -135: 11
- -120: 15
- -105: 17
- -90: 20
- -75: 22
- -60: 25
- -45: 26
- -30: 26
- -15: 23
- 0: 19
- 15: 16
- 30: 14
- 45: 13
- 60: 11
- 75: 10
- 90: 11
- 105: 12
- 120: 10
- 135: 7
- 150: 3
- 165: 0
- 180: 0

## CC(=O)C[C@@H]1CSCS1

- -165: 1
- -150: 4
- -135: 7
- -120: 8
- -105: 8
- -90: 8
- -75: 10
- -60: 11
- -45: 12
- -30: 14
- -15: 17
- 0: 20
- 15: 22
- 30: 21
- 45: 20
- 60: 19
- 75: 19
- 90: 13
- 105: 9
- 120: 7
- 135: 6
- 150: 4
- 165: 1
- 180: 0